Bond dissociation enthalpies, calculated (isolated molecules, 298.15 K, machine-learned potential, ±0.4 kcal/mol)

**OCC#CCBr**

bond: radicals formed; bond dissociation enthalpy (kcal/mol)
C-C: [C]#CCO + [CH2]Br; 122.0
C-C: [CH2]O + [C]#CCBr; 120.4
O-H: [O]CC#CCBr + [H]; 106.4
C-H: OCC#C[CH]Br + [H]; 88.2
C-H: O[CH]C#CCBr + [H]; 82.5
C-O: [OH] + [CH2]C#CCBr; 80.1
C-Br: [CH2]C#CCO + [Br]; 56.9

**OCC#CCF**

C-C: [C]#CCO + [CH2]F; 123.3
C-C: [CH2]O + [C]#CCF; 120.3
O-H: [O]CC#CCF + [H]; 106.6
C-F: [CH2]C#CCO + [F]; 97.9
C-H: OCC#C[CH]F + [H]; 88.8
C-H: O[CH]C#CCF + [H]; 83.1
C-O: [OH] + [CH2]C#CCF; 80.8

**OCC#CCO**

C-C: [CH2]O + [C]#CCO; 119.4
O-H: [O]CC#CCO + [H]; 106.0
C-H: O[CH]C#CCO + [H]; 82.9
C-O: [OH] + [CH2]C#CCO; 80.5